**Computed geometry (gas phase, Å, at the energy minimum)**

37
C10H20N2O4S
H -1.248 2.014 -1.833
O -1.752 -0.099 -3.373
H 2.565 1.587 4.523
C 0.517 -1.819 -3.520
C 1.631 1.549 3.966
H 1.168 -2.627 -3.189
H -2.452 0.189 -0.800
O 2.348 -0.810 3.164
H 0.142 0.722 -3.491
C -0.693 1.120 -1.546
C -0.566 -1.750 -1.374
H -0.044 -1.268 3.106
H 0.837 1.133 4.579
H -1.448 -1.499 0.548
H 0.293 1.444 -1.209
H 0.015 -2.647 -1.149
H -2.277 0.858 1.358
C -1.446 0.399 -0.435
O -0.483 -0.450 2.848
C -0.363 1.477 1.473
N -1.598 1.273 0.731
S 1.944 0.458 2.613
H 1.376 2.534 3.586
O 2.786 1.133 1.667
N 0.173 -0.989 -2.376
H 1.279 -0.257 -0.012
C 0.542 -0.721 0.644
H -0.603 2.043 2.372
H -2.144 0.714 -3.698
C -0.773 -0.938 -0.103
H 0.957 -1.678 0.968
H 1.060 -1.219 -4.249
C -0.493 0.221 -2.755
C 0.317 0.167 1.864
H -1.539 -2.078 -1.764
H -0.362 -2.250 -4.010
H 0.334 2.066 0.877
SMILES: CN1C[C@H]2C[C@@](O)(S(C)(=O)=O)CN[C@H]2C[C@@H]1O

46
C14H26F3N3
H -1.364 0.737 0.141
H -0.812 1.414 2.741
F 1.720 2.113 -0.695
H -1.390 1.060 5.084
H -1.288 -0.684 -4.230
C 0.162 0.357 -1.153
C 2.298 -0.444 -2.167
H 1.859 -0.257 -3.135
C -1.178 -0.638 2.244
C 0.669 0.196 3.670
H 2.715 -1.517 0.023
C -1.627 -1.368 -1.695
C -0.422 -0.447 -3.610
H 2.628 0.066 2.764
N 1.292 -0.577 -1.111
H 0.972 0.955 4.395
H 0.718 -0.772 4.176
C -0.768 0.437 3.239
H 3.010 0.363 -1.955
H -0.518 -1.661 0.503
F 0.954 2.051 -2.702
H 1.383 -1.822 1.848
C 1.209 -0.831 1.421
C 0.634 1.820 -1.418
H -2.448 1.316 -1.443
H 2.856 -1.378 -2.217
H -2.607 0.561 4.133
H -2.833 0.544 -2.972
C 2.052 -0.659 0.151
H -2.330 -1.707 -2.455
F -0.295 2.727 -1.090
N -1.652 0.358 4.402
H 1.541 1.206 1.987
H -1.175 -1.595 2.772
H 2.699 0.218 0.264
N -0.401 0.439 0.193
H 0.106 0.374 -4.088
C -0.258 -0.744 1.035
H -1.651 1.847 -2.922
C -0.938 -0.099 -2.208
C 1.591 0.223 2.460
C -2.021 0.976 -2.386
H 0.213 -1.330 -3.592
H -0.903 -2.162 -1.522
H -2.207 -0.471 1.905
H -2.194 -1.195 -0.781
SMILES: CN1C[C@H]2CC[C@H](N)C[C@H]2N[C@@]1(C(C)(C)C)C(F)(F)F

46
C14H26F3N3
H 3.760 3.411 2.400
H 0.796 -1.931 -3.703
C -0.406 1.070 1.476
C -1.447 -0.047 1.453
H 1.105 2.830 0.013
C -0.813 -3.055 -1.868
H 2.398 1.713 -0.428
H -2.454 0.384 1.441
C -2.472 -1.896 0.455
C 1.635 1.923 0.325
C -0.146 -1.675 -1.796
H 0.544 0.708 -1.620
H 2.875 1.263 1.929
H -2.504 -2.639 -0.326
H -1.820 -3.024 -2.275
C 0.639 0.783 0.424
H -3.406 -1.323 0.420
H 1.871 -1.036 -1.209
H -0.510 1.492 3.592
H 1.099 -2.171 -0.087
N -1.296 -1.032 0.362
C 0.098 -1.230 -3.246
H -0.826 -3.544 -0.897
H 1.184 -0.124 0.715
C 0.247 1.275 2.835
H 1.716 -2.731 -1.644
H 0.753 3.347 2.541
N -0.079 0.631 -0.830
H 2.811 4.102 1.280
H -0.210 -3.677 -2.532
H 0.741 0.346 3.139
H 0.539 -0.237 -3.327
C 1.268 2.406 2.761
F -2.956 -0.988 -2.216
H -1.369 -0.636 2.371
C -2.159 -0.014 -1.745
N 3.289 3.241 1.519
C 1.218 -1.905 -1.136
C -0.919 -0.557 -0.973
F -2.914 0.746 -0.944
C 2.313 2.165 1.668
H -0.817 -1.238 -3.835
H 1.773 2.535 3.721
F -1.829 0.744 -2.795
H -0.890 2.004 1.174
H -2.432 -2.410 1.416
SMILES: CN1C[C@H]2CC[C@H](N)C[C@@H]2N[C@]1(C(C)(C)C)C(F)(F)F

46
C14H26F3N3
H 1.849 2.232 0.081
H -0.943 -3.003 -1.610
C 0.936 1.700 -0.198
H -1.227 -0.491 2.502
C 0.126 1.396 1.040
C -1.191 2.250 2.985
C -1.861 0.117 1.848
H -2.576 0.367 4.392
C -2.361 1.337 2.613
N -3.161 0.889 3.749
F 0.225 0.057 -3.549
H -0.970 3.244 1.083
H 0.368 2.370 -0.860
H 3.181 1.321 -1.377
C 2.361 0.809 -1.880
H 2.128 -1.559 -3.274
H -1.699 1.139 -0.015
H 2.479 -3.164 -0.432
C -0.011 -3.082 -1.053
C 0.351 -0.522 -1.188
C -0.491 -0.094 -2.429
H -0.226 -3.105 0.012
H 1.985 1.471 -2.669
F -1.107 1.081 -2.225
C -0.361 2.641 1.765
H -3.513 1.685 4.265
N 1.368 0.477 -0.871
C 1.456 -2.290 -2.839
C 0.992 -1.968 -1.408
H -0.555 1.717 3.701
H 2.767 -0.080 -2.344
H -3.034 1.896 1.955
H 1.863 -1.836 0.566
H 0.612 -2.409 -3.517
N -0.532 -0.651 -0.035
C -1.049 0.535 0.633
H 1.984 -3.244 -2.804
F -1.460 -0.984 -2.706
H 3.023 -1.511 -0.721
C 2.166 -2.119 -0.441
H -1.286 -1.284 -0.257
H -2.715 -0.497 1.555
H -1.571 3.138 3.495
H 0.488 3.260 2.064
H 0.443 -4.037 -1.319
H 0.750 0.801 1.716
SMILES: CN1C[C@H]2CC[C@H](N)C[C@@H]2N[C@@]1(C(C)(C)C)C(F)(F)F

34
C11H19F2NO
H 1.914 -1.965 0.432
H -0.222 1.056 1.337
H -2.939 1.092 -1.335
H 1.639 1.006 -2.074
H -0.674 2.264 -0.519
H -2.796 -0.618 -1.818
O 3.488 -0.857 -0.351
H -0.575 -1.560 -0.158
C -2.368 0.174 -1.194
H -2.780 -1.690 1.622
H -1.136 -0.709 2.698
H -0.430 -0.284 -2.175
H 3.833 -1.658 -0.746
H -4.083 -1.071 0.610
C 1.617 0.149 0.706
C 2.095 -1.039 -0.116
C -3.034 -1.365 0.614
C -0.837 0.277 -1.333
C 0.132 0.049 1.104
C -0.095 -0.723 2.382
C 1.258 1.726 -1.343
F 0.648 -0.206 3.397
H -2.913 -2.224 -0.063
C -0.271 1.684 -1.355
H 2.995 1.566 -0.108
H -0.634 2.168 -2.265
H 1.614 2.285 0.697
H 1.560 -1.095 -1.069
H 1.584 2.707 -1.693
F 0.282 -2.031 2.253
N -2.218 -0.237 0.217
C -0.774 -0.494 0.008
H 2.205 0.140 1.625
C 1.915 1.485 0.015
SMILES: CN1C[C@H]2CCC[C@H](CO)[C@H](C(F)F)[C@H]21

34
C11H19F2NO
C 0.059 -1.415 -0.160
H 0.005 -1.447 0.927
C 2.367 -0.416 -0.149
C -1.093 -2.233 -0.774
H 1.464 -1.542 -1.752
H -3.243 0.189 -1.852
F -1.534 0.195 2.101
N -1.927 -1.010 -0.764
F -1.849 2.329 1.733
H 0.303 1.715 2.647
C 1.854 1.015 -0.379
H -1.038 1.898 -0.633
H -0.850 -2.553 -1.796
H 3.339 -0.498 -0.639
O 2.336 1.732 2.250
H 2.563 -0.551 0.916
H 0.989 0.152 2.204
C 1.027 1.224 2.000
H -2.760 0.883 0.711
H 2.699 1.681 -0.214
H -3.588 -1.539 -1.907
C -0.704 1.118 0.059
H 0.755 2.621 0.472
H 1.905 -2.510 -0.355
H 2.498 1.678 3.193
C -2.788 -0.800 -1.907
H 1.565 1.145 -1.425
H -1.503 -3.071 -0.213
C -0.696 -0.198 -0.707
H -0.331 -0.006 -1.728
C 0.718 1.531 0.538
H -2.240 -0.876 -2.858
C -1.779 1.108 1.121
C 1.477 -1.551 -0.657
SMILES: CN1C[C@H]2CCC[C@H](CO)[C@H](C(F)F)[C@@H]21